Computed electron affinities of radicals (isolated molecules, 298.15 K, ±0.02 eV)

radical	anion	electron affinity (eV)
[C]#CCc1cc(=O)cco1	[C-]#CCc1cc(=O)cco1	3.399
[C]#Cc1cc(=O)cco1	[C-]#Cc1cc(=O)cco1	3.964